Computed enthalpies of isomers (gas phase, 298.15 K):

C11H18O2 (±0.6 kcal/mol)

isomer	enthalpy above the lowest of these (kcal/mol)
O=C(C1CCCCC1)[C@H]1CCOC1	0.0
C1COCO[C@H]2C[C@@H]3CCC[C@@]32C1	21.0
C=C[C@H](CCO)C[C@@H](C=C)C(C)=O	24.6

C17H18BrN5O (±0.3 kcal/mol)

isomer	enthalpy above the lowest of these (kcal/mol)
C[C@H](c1ccncc1N)[C@@]1(Cc2ccn[nH]2)c2oncc2C[C@@H]1Br	0.0
C[C@H](c1ccncc1N)[C@]1(Cc2ccn[nH]2)c2oncc2C[C@@H]1Br	1.5
C[C@H](c1ccncc1N)[C@@]1(Cc2ccn[nH]2)c2oncc2C[C@H]1Br	1.8
C[C@H](c1ccncc1N)[C@]1(Cc2ccn[nH]2)c2oncc2C[C@H]1Br	1.8

C10H12F3N3 (±0.7 kcal/mol)

isomer	enthalpy above the lowest of these (kcal/mol)
NCc1cc2c(cn1)CCN[C@H]2C(F)(F)F	0.0
CN[C@H]1c2ccnnc2CC[C@@H]1C(F)(F)F	20.5
C#CNN(c1[nH]ccc1C(F)(F)F)C(C)C	72.1

C6H8ClNO2 (±0.2 kcal/mol)

isomer	enthalpy above the lowest of these (kcal/mol)
CC(=O)C/C=N\C(=O)CCl	0.0
CC(=O)C/C=N/C(=O)CCl	0.0

C14H19N (±0.2 kcal/mol)

isomer	enthalpy above the lowest of these (kcal/mol)
CN(/C=C/Cc1ccccc1)CC1CC1	0.0
CN(/C=C\Cc1ccccc1)CC1CC1	4.2

C12H21NO (±0.2 kcal/mol)

isomer	enthalpy above the lowest of these (kcal/mol)
C=C[C@H](OC/C=C/C1CCC1)N(C)C	0.0
C=C[C@H](OC/C=C\C1CCC1)N(C)C	0.6